## Bond dissociation enthalpies of C#CCCCOC=O (calculated, isolated molecules, 298.15 K, ±0.5 kcal/mol)

bond: radicals formed | bond dissociation enthalpy (kcal/mol)
C-C: C#C[CH2] + [CH2]COC=O | 79.9
C-H: C#C[CH]CCOC=O + hydrogen atom, [H] | 89.9
C-C: C#CC[CH2] + [CH2]OC=O | 91.0
C-O: C#CCC[CH2] + [O]C=O | 92.5
C-H: C#CCCCO[C]=O + hydrogen atom, [H] | 98.9
C-H: C#CCC[CH]OC=O + hydrogen atom, [H] | 99.0
C-O: C#CCCC[O] + formyl radical, [CH]=O | 99.9
C-H: C#CC[CH]COC=O + hydrogen atom, [H] | 101.1
C-C: [C]#C + [CH2]CCOC=O | 125.7
C-H: [C]#CCCCOC=O + hydrogen atom, [H] | 133.3